## Tautomers, calculated (gas phase, 298.15 K, machine-learned potential, ±0.4 kcal/mol)

tautomer A,tautomer B,ΔH (A to B) (kcal/mol),ΔG (A to B) (kcal/mol),B at equilibrium (%)
OCCN=C(O)OCBr,O=C(NCCO)OCBr,-19.7,-20.1,>99
O=CN1CC(Br)C=C1O,O=CN1CC(Br)CC1=O,-16.4,-16.7,>99
CSCN(C)C(O)=CF,CSCN(C)C(=O)CF,-25.1,-25.1,>99